# Computed isomers (gas phase, 298.15 K)

## C9H18N4O4S4 (±0.013 eV)

isomer	ΔH relative to the lowest isomer listed (eV)
CO[C@]12CS[C@@H](S(N)(=O)=O)S[C@@H]1[C@H](N)[C@H](N(N)C(C)=O)S2	0.000
CO[C@]12CS[C@H](S(N)(=O)=O)S[C@H]1[C@@H](N)[C@H](N(N)C(C)=O)S2	0.157
CO[C@]12CS[C@H](S(N)(=O)=O)S[C@@H]1[C@H](N)[C@@H](N(N)C(C)=O)S2	0.195
CO[C@]12CS[C@H](S(N)(=O)=O)S[C@@H]1[C@@H](N)[C@@H](N(N)C(C)=O)S2	0.227

## C12H18N2O (±0.011 eV)

isomer	ΔH relative to the lowest isomer listed (eV)
Cc1cc(NC(C)(C)C)ccc1/C=N/O	0.000
Cc1cc(NC(C)(C)C)ccc1/C=N\O	0.097

## C6H11NOS (±0.008 eV)

isomer	ΔH relative to the lowest isomer listed (eV)
CC(C)[C@H]1C(=O)N[C@@H]1S	0.000
CC(C)[C@H]1C(=O)N[C@H]1S	0.050

## C14H16 (±0.03 eV)

isomer	ΔH relative to the lowest isomer listed (eV)
C=CCc1cccc(/C=C/C(=C)C)c1	0.000
C=CC/C=C/c1cccc(CC=C)c1	0.336
C=C(C)c1cccc(/C=C/C2CC2)c1	0.413
CC#C/C=C\c1cccc(C(C)C)c1	0.430
C#Cc1cccc(/C=C/C(C)(C)C)c1	0.548
C=CC/C=C/c1cccc(C2CC2)c1	0.570
C#CC/C=C/c1cccc(C(C)C)c1	0.732
C#CCc1cccc(CC2CCC2)c1	1.116

## C7H15ClNO2P (±0.01 eV)

isomer	ΔH relative to the lowest isomer listed (eV)
CP(C)[C@H]1C[C@@H](Cl)C[C@@H](NO)O1	0.000
CP(C)[C@H]1C[C@H](Cl)C[C@@H](NO)O1	0.015
CP(C)[C@H]1C[C@@H](Cl)C[C@H](NO)O1	0.075
CP(C)[C@H]1C[C@H](Cl)C[C@H](NO)O1	0.129

## C8H10BrN (±0.02 eV)

isomer	ΔH relative to the lowest isomer listed (eV)
CC(C)c1ccc(Br)cn1	0.000
CC(C)c1ccncc1Br	0.081
BrCNCc1ccccc1	0.085
N#CC[C@H]1C=CCC[C@@H]1Br	0.400